Tautomeric equilibria, computed (isolated molecules, 298.15 K, ±1.5 kJ/mol):

| tautomer A | tautomer B | ΔH (A to B) (kJ/mol) | ΔG (A to B) (kJ/mol) |
| --- | --- | --- | --- |
| CC(C)(Br)C[N+](=O)[O-] | CC(C)(Br)C=[N+]([O-])O | 65.7 | 65.2 |